Geometry, computed (gas phase, Å, at the energy minimum)

CC(=O)N[C@@H]1[C@@H](N(C)C)CC[C@]2(C#N)CC[C@H]12, C13H21N3O:

38
CC(=O)N[C@@H]1[C@@H](N(C)C)CC[C@]2(C#N)CC[C@H]12 C13H21N3O
H -0.868 -3.144 -1.166
H -1.028 2.662 -3.158
C 2.707 -0.879 1.969
H 1.063 1.252 3.728
C 0.279 -0.946 2.334
C 1.488 -0.078 1.960
H -1.107 -2.321 1.429
H 0.563 -1.643 3.122
C 0.714 1.900 1.571
H 2.206 1.073 0.261
H 0.379 2.327 -4.187
O 1.947 1.918 -1.981
H 0.974 2.913 1.279
C 0.738 1.890 -2.143
H -1.618 -2.454 -2.611
C 1.510 1.266 2.736
N -0.090 1.140 -1.365
H -3.389 -0.715 -0.004
H 2.518 1.670 2.792
H -1.013 0.934 -1.716
H -0.498 -0.298 2.747
H 1.083 -0.546 -0.977
C 0.057 2.702 -3.218
H 0.483 -2.314 0.677
H -0.011 -1.924 -2.127
H -3.543 -1.765 -1.416
H -1.413 0.070 0.637
H -2.920 -2.424 0.101
C 0.419 0.143 -0.442
C -2.926 -1.537 -0.548
H 0.387 3.735 -3.135
H -0.362 1.840 1.731
N -1.601 -1.144 -0.997
C -0.284 -1.675 1.121
C -0.987 -2.225 -1.754
C -0.774 -0.643 0.103
C 1.248 0.766 0.672
N 3.668 -1.525 1.971

Rotational constants (GHz): 0.533, 0.417, 0.294

CC#CCC(=O)OC(=O)CO, C7H8O4:

19
CC#CCC(=O)OC(=O)CO C7H8O4
H -2.550 -0.696 1.360
C -0.915 -1.557 0.352
C -0.433 2.190 -0.089
C -2.302 -1.599 0.805
C 0.232 -1.523 -0.015
O -0.648 2.731 1.183
O 1.036 0.825 -1.341
H -1.273 1.565 -0.399
O 1.498 1.138 0.850
O 2.580 -0.372 -2.404
H 2.273 -1.222 0.377
H -2.465 -2.454 1.457
H -0.311 2.978 -0.836
H 0.061 2.402 1.748
C 0.797 1.328 -0.105
H 1.950 -2.332 -0.953
C 1.838 -0.308 -1.479
C 1.615 -1.417 -0.470
H -2.981 -1.680 -0.042

Rotational constants (GHz): 1.162, 0.985, 0.618

COC(=O)[C@H]1CCC[C@H](CNc2cncc3c2CCNC3)[C@@H]1C=O, C18H25N3O3:

49
COC(=O)[C@H]1CCC[C@H](CNc2cncc3c2CCNC3)[C@@H]1C=O C18H25N3O3
H -0.227 2.888 3.625
H -1.971 -0.089 0.709
H -3.557 4.811 0.309
O -1.422 -1.647 1.853
H 1.014 -0.952 2.732
H 1.746 0.959 0.477
H -1.426 -2.079 -1.372
N -1.122 -3.232 -3.900
H 0.153 3.903 2.238
H -4.268 3.211 0.666
C -0.994 -3.816 -2.572
C -0.576 -2.730 -1.594
H -3.826 4.292 1.997
H 1.438 0.907 4.208
C 1.242 -0.988 -1.326
H -0.248 -4.625 -2.553
C 0.911 -1.971 -3.483
H 2.202 3.102 3.440
C -1.356 -0.481 1.537
H -0.823 0.496 3.295
H 2.173 2.595 1.770
H 2.856 0.698 3.195
C 1.681 2.453 2.735
C 1.644 -0.038 0.907
C -2.035 2.383 1.760
H -1.951 -4.238 -2.273
C 2.279 -0.245 -1.890
C -3.563 3.971 0.993
N 2.629 -0.320 -3.178
C 0.548 -1.897 -2.145
C 1.949 -1.162 -3.947
C 0.193 -2.898 -4.427
O -2.907 1.877 2.422
C -0.464 0.508 2.260
C 1.004 0.048 2.290
H 0.815 -3.794 -4.584
H 2.661 -0.437 1.018
C 0.224 2.888 2.628
O -2.227 3.450 0.973
H 2.235 -1.199 -4.992
H 0.486 -1.676 0.415
H -0.238 2.006 0.709
N 0.838 -0.826 -0.000
H -0.286 -3.194 -0.647
H 0.077 -2.408 -5.394
H -1.579 -3.884 -4.522
C 1.807 0.998 3.183
H 2.855 0.445 -1.288
C -0.594 1.934 1.741

Rotational constants (GHz): 0.362, 0.134, 0.123

COC(=O)[C@H]1CCC[C@@H](CNc2cncc3c2CCNC3)[C@H]1C=O, C18H25N3O3:

49
COC(=O)[C@H]1CCC[C@@H](CNc2cncc3c2CCNC3)[C@H]1C=O C18H25N3O3
H 1.805 2.008 -2.187
H 3.928 -0.661 0.118
C 0.864 1.874 1.113
C -4.195 -2.091 -0.729
O 1.238 2.945 1.531
C -2.103 -2.530 0.558
H 1.883 -1.960 0.512
H -2.213 -2.161 -1.541
C 3.383 0.286 0.134
C -0.308 -2.879 2.120
C 4.048 1.299 -0.788
C 1.134 1.361 -0.281
H -4.914 -3.460 1.498
C -2.802 -3.516 1.239
H 0.262 1.205 1.751
C 0.983 3.656 -1.216
N -0.991 -3.815 2.787
C 1.929 0.040 -0.262
H -4.567 -1.775 -1.702
O 1.712 4.769 -1.349
H 3.417 0.656 1.164
C 1.831 2.401 -1.163
N -0.093 -1.208 0.347
H 0.141 1.163 -0.694
H -2.523 -0.746 -0.535
H 3.747 3.321 -1.489
C -2.704 -1.820 -0.623
C 3.294 2.624 -0.787
C -0.809 -2.210 1.003
H 1.662 6.775 -1.514
O -0.223 3.650 -1.191
H 3.344 3.081 0.201
H 5.083 1.461 -0.485
H 0.357 6.091 -0.503
H 1.423 -0.735 1.682
C 1.315 -1.029 0.635
H -2.733 -4.898 2.888
C 0.940 5.974 -1.413
H 0.681 -2.660 2.497
H 1.924 -0.341 -1.291
H 4.075 0.894 -1.805
C -2.204 -4.123 2.344
H 0.269 5.948 -2.267
H -0.297 -1.170 -0.641
C -4.188 -3.918 0.809
N -4.421 -3.521 -0.572
H -5.369 -3.753 -0.834
H -4.294 -4.999 0.893
H -4.723 -1.505 0.039

Rotational constants (GHz): 0.447, 0.109, 0.096

C#CC#C[C@]1(B(O)O)C[C@H](/N=N/c2cnnc(Br)n2)CC[C@H]1CN, C14H16BBrN6O2:

40
C#CC#C[C@]1(B(O)O)C[C@H](/N=N/c2cnnc(Br)n2)CC[C@H]1CN C14H16BBrN6O2
N 0.804 -2.671 1.741
H 1.986 0.300 1.972
Br 0.398 -7.451 3.348
H 2.036 4.216 -0.585
C -1.616 1.122 -1.831
H -1.419 -0.002 0.472
H -0.292 -2.029 4.203
H 1.377 -1.166 0.084
N 0.139 -1.619 1.712
H -0.993 -1.260 -0.679
O 1.837 -0.295 -2.138
C 0.590 -0.695 0.673
C 1.117 0.556 1.364
C -0.623 -0.359 -0.186
C -0.332 0.740 -1.243
B 0.595 0.178 -2.431
H -0.220 3.288 -2.172
C 0.184 -5.603 3.589
N -0.329 -5.237 4.754
C -4.910 2.064 -3.464
C -2.667 1.420 -2.361
C -3.861 1.763 -2.943
H 1.821 2.512 0.850
H -0.705 0.478 -3.843
C 0.378 -3.540 2.793
H 2.281 -0.619 -2.926
H 2.300 1.257 -0.293
H 0.344 0.939 2.036
H -5.832 2.328 -3.918
H 1.420 2.650 -2.249
H 1.056 5.061 -1.559
C -0.151 -3.079 4.005
N 0.571 -4.824 2.580
C 0.287 1.989 -0.547
O 0.187 0.139 -3.726
N -0.490 -3.926 4.963
N 1.081 4.289 -0.908
H -0.488 2.413 0.101
C 1.479 1.616 0.331
C 0.658 3.057 -1.569

Rotational constants (GHz): 0.354, 0.063, 0.060

C#CC#C[C@]1(B(O)O)C[C@H](/N=N\c2cnnc(Br)n2)CC[C@@H]1CN, C14H16BBrN6O2:

40
C#CC#C[C@]1(B(O)O)C[C@H](/N=N\c2cnnc(Br)n2)CC[C@@H]1CN C14H16BBrN6O2
N 0.122 -2.622 -1.025
H -0.965 1.229 -1.471
N -3.909 -2.787 -1.782
N -1.669 -2.507 -2.570
H -1.859 -2.877 0.756
C -2.184 -2.795 -0.272
C 0.574 -2.315 2.843
H 3.137 3.643 2.123
N -3.478 -2.872 -0.511
C 1.194 1.732 0.214
H 3.736 2.632 1.015
C -2.992 -2.625 -2.717
H 0.887 2.611 -0.359
C 0.186 -0.244 1.349
N 2.905 3.147 1.274
H 2.365 -0.061 -2.521
C 0.371 -1.204 2.066
C 0.744 -3.305 3.518
C 0.390 -0.366 -1.751
O -1.343 3.073 0.658
H -0.071 -0.599 -2.712
H 1.346 1.375 -2.540
C 2.208 0.945 -0.612
H -2.100 3.567 0.976
H -1.521 -0.242 -0.700
C -1.269 -2.584 -1.317
H 2.070 1.366 2.139
H 2.536 0.067 -0.049
H 1.029 2.785 2.071
O -2.180 1.166 1.876
B -1.271 1.776 1.070
C -0.637 0.367 -0.884
H 0.899 -4.172 4.109
Br -3.636 -2.534 -4.479
H 3.084 1.567 -0.797
C 1.793 2.229 1.523
C 1.625 0.500 -1.948
H -2.921 1.705 2.156
N 0.886 -1.662 -1.192
C -0.084 0.892 0.470

Rotational constants (GHz): 0.312, 0.110, 0.102